Vibrations (computed, isolated molecules, harmonic)

c1c[nH]c(Cc2ccc3n[nH]cc3c2)c1, C12H11N3:

Vibrational wavenumbers, cm⁻¹: 26, 40, 54, 145, 217, 233, 274, 321, 355, 427, 440, 508, 532, 602, 606, 625, 628, 645, 679, 718, 726, 756, 769, 788, 799, 815, 836, 872, 885, 898, 928, 954, 967, 982, 982, 1046, 1074, 1111, 1139, 1153, 1167, 1193, 1204, 1253, 1264, 1291, 1306, 1333, 1360, 1383, 1424, 1443, 1471, 1487, 1494, 1510, 1510, 1568, 1583, 1616, 1686, 3031, 3081, 3173, 3175, 3208, 3243, 3256, 3272, 3276, 3665, 3667
Zero-point energy: 551 kJ/mol
Entropy at 298.15 K (vibrations below 60 cm^-1 counted as 60): 446.0 J/(mol K)
Rotational constants (GHz): 1.790, 0.301, 0.299

c1c[nH]c(/N=N/C2NCCCN2)c1, C8H13N5:

Vibrational wavenumbers, cm⁻¹: 31, 70, 71, 134, 162, 232, 277, 341, 369, 420, 424, 484, 522, 562, 569, 633, 683, 698, 724, 741, 766, 808, 829, 863, 890, 892, 912, 943, 950, 989, 1025, 1044, 1083, 1088, 1098, 1137, 1160, 1163, 1192, 1230, 1237, 1280, 1301, 1312, 1350, 1355, 1381, 1402, 1433, 1438, 1459, 1478, 1480, 1502, 1509, 1511, 1521, 1524, 1591, 2981, 2983, 3054, 3068, 3087, 3089, 3109, 3255, 3267, 3277, 3547, 3549, 3671
Zero-point energy: 581 kJ/mol
Entropy at 298.15 K (vibrations below 60 cm^-1 counted as 60): 438.6 J/(mol K)
Rotational constants (GHz): 2.171, 0.378, 0.367

c1c[nH]c(/N=N/c2cnc[nH]2)n1, C6H6N6:

Vibrational wavenumbers, cm⁻¹: 69, 77, 97, 171, 231, 362, 370, 398, 558, 592, 602, 656, 664, 685, 719, 735, 760, 851, 871, 880, 892, 927, 930, 1006, 1032, 1095, 1098, 1134, 1147, 1182, 1264, 1304, 1309, 1368, 1406, 1441, 1452, 1464, 1499, 1514, 1557, 1594, 3263, 3263, 3268, 3286, 3652, 3663
Zero-point energy: 349 kJ/mol
Entropy at 298.15 K (vibrations below 60 cm^-1 counted as 60): 399.8 J/(mol K)
Rotational constants (GHz): 4.448, 0.427, 0.389